**Calculated conformers (gas phase, atoms numbered as in the SMILES, hydrogens last, from a machine-learned potential, ±0.4 kJ/mol)**

Nc1ccc(S)c(Sc2ncnc3c[nH]cc23)c1:

| conformer | shape | ΔE (kJ/mol) |
| --- | --- | --- |
| 1 | H19-N1-C2-C3 29°; C4-C5-S6-H23 -167°; C5-C7-S8-C9 71°; C7-S8-C9-N10 -162° | 0.00 |
| 2 | H19-N1-C2-C3 -26°; C4-C5-S6-H23 123°; C5-C7-S8-C9 76°; C7-S8-C9-N10 -6° | 1.44 |
| 3 | H19-N1-C2-C3 -157°; C4-C5-S6-H23 -123°; C5-C7-S8-C9 -74°; C7-S8-C9-N10 5° | 2.05 |
| 4 | H19-N1-C2-C3 -29°; C4-C5-S6-H23 -170°; C5-C7-S8-C9 79°; C7-S8-C9-N10 4° | 3.74 |

Nc1ccc(S[C@@H]2C[C@@H]2Cl)nc1:

| conformer | shape | ΔE (kJ/mol) |
| --- | --- | --- |
| 1 | H13-N1-C2-C3 31°; C4-C5-S6-C7 -167°; C5-S6-C7-C8 146° | 0.00 |
| 2 | H13-N1-C2-C3 -160°; C4-C5-S6-C7 -168°; C5-S6-C7-C8 147° | 0.31 |
| 3 | H13-N1-C2-C3 31°; C4-C5-S6-C7 173°; C5-S6-C7-C8 -81° | 4.42 |

Nc1ccc2[nH]cc(NCc3ncccn3)c2c1:

| conformer | shape | ΔE (kJ/mol) |
| --- | --- | --- |
| 1 | H19-N1-C2-C3 32°; C7-C8-N9-C10 12°; C8-N9-C10-C11 64°; N9-C10-C11-N12 -134° | 0.00 |
| 2 | H19-N1-C2-C3 -35°; C7-C8-N9-C10 11°; C8-N9-C10-C11 64°; N9-C10-C11-N12 48° | 0.50 |
| 3 | H19-N1-C2-C3 159°; C7-C8-N9-C10 14°; C8-N9-C10-C11 168°; N9-C10-C11-N12 -20° | 1.40 |
| 4 | H19-N1-C2-C3 -160°; C7-C8-N9-C10 14°; C8-N9-C10-C11 166°; N9-C10-C11-N12 -21° | 1.80 |